Computed bond dissociation enthalpies (gas phase, 298.15 K, machine-learned potential, ±0.5 kcal/mol)

**CC(=O)NCC(C)CF**

| bond | radicals formed | bond dissociation enthalpy (kcal/mol) |
| --- | --- | --- |
| C-F | [CH2]C(C)CNC(C)=O + [F] | 113.5 |
| N-H | CC(=O)[N]CC(C)CF + [H] | 106.8 |
| C-H | [CH2]C(CF)CNC(C)=O + [H] | 102.3 |
| C-H | CC(=O)NCC(C)[CH]F + [H] | 99.7 |
| C-H | [CH2]C(=O)NCC(C)CF + [H] | 98.1 |
| C-H | C[C](CF)CNC(C)=O + [H] | 97.8 |
| C-N | CC([NH])=O + [CH2]C(C)CF | 96.5 |
| C-N | C[C]=O + CC(C[NH])CF | 96.1 |
| C-H | CC(=O)N[CH]C(C)CF + [H] | 93.2 |
| C-C | C[CH]CNC(C)=O + [CH2]F | 91.7 |
| C-C | CC(=O)NC[CH]CF + [CH3] | 90.6 |
| C-C | [CH3] + CC(CF)CN[C]=O | 88.2 |
| C-C | [CH2]NC(C)=O + C[CH]CF | 83.3 |

**C=CSC(C=C)N(C)C**

| bond | radicals formed | bond dissociation enthalpy (kcal/mol) |
| --- | --- | --- |
| C-H | [CH]=CC(SC=C)N(C)C + [H] | 111.4 |
| C-H | [CH]=CSC(C=C)N(C)C + [H] | 111.1 |
| C-H | C=[C]C(SC=C)N(C)C + [H] | 107.9 |
| C-H | C=[C]SC(C=C)N(C)C + [H] | 102.8 |
| C-H | [CH2]N(C)C(C=C)SC=C + [H] | 93.5 |
| C-C | C=CS[CH]N(C)C + [CH]=C | 89.4 |
| C-S | [CH]=C + C=CC([S])N(C)C | 85.5 |
| C-H | C=CS[C](C=C)N(C)C + [H] | 80.2 |
| C-N | C=CSC(C=C)[N]C + [CH3] | 77.9 |
| C-N | C=C[CH]SC=C + C[N]C | 62.0 |
| C-S | C=C[S] + C=C[CH]N(C)C | 47.9 |

**ClCc1cncs1**

| bond | radicals formed | bond dissociation enthalpy (kcal/mol) |
| --- | --- | --- |
| C-H | ClCc1[c]ncs1 + [H] | 114.7 |
| C-H | ClCc1cn[c]s1 + [H] | 111.4 |
| C-C | [CH2]Cl + [c]1cncs1 | 105.7 |
| C-H | Cl[CH]c1cncs1 + [H] | 84.9 |
| C-Cl | [Cl] + [CH2]c1cncs1 | 68.9 |